Relaxed molecules: calculated positions (Å); atoms in the order of the SMILES, hydrogens last

COc1ccc([C@H]2C[C@H]2c2ccccc2)cc1

atom x y z
C1 -2.200 -3.698 -1.951
O2 -0.805 -3.599 -1.749
C3 -0.381 -2.704 -0.816
C4 -1.225 -1.894 -0.062
C5 -0.678 -1.009 0.864
C6 0.696 -0.913 1.059
C7 1.251 0.033 2.064
C8 2.477 0.843 1.769
C9 1.146 1.541 1.861
C10 0.461 2.125 0.683
C11 0.731 1.738 -0.632
C12 0.031 2.295 -1.695
C13 -0.949 3.255 -1.469
C14 -1.223 3.655 -0.167
C15 -0.524 3.092 0.895
C16 1.525 -1.735 0.292
C17 1.000 -2.620 -0.636
H18 -2.339 -4.456 -2.715
H19 -2.617 -2.751 -2.297
H20 -2.711 -4.004 -1.037
H21 -2.296 -1.931 -0.189
H22 -1.337 -0.365 1.432
H23 1.132 -0.279 3.094
H24 3.190 1.010 2.561
H25 2.908 0.744 0.782
H26 0.979 2.099 2.773
H27 1.482 0.987 -0.835
H28 0.253 1.976 -2.704
H29 -1.493 3.686 -2.299
H30 -1.979 4.404 0.025
H31 -0.746 3.407 1.908
H32 2.598 -1.677 0.422
H33 1.640 -3.256 -1.231

CC#C/C=C(/CO)C1CC1

atom x y z
C1 1.446 -1.341 -3.291
C2 1.087 -1.270 -1.880
C3 0.769 -1.177 -0.716
C4 0.425 -1.139 0.665
C5 -0.294 -0.191 1.298
C6 -0.556 -0.362 2.769
O7 -0.041 0.720 3.534
C8 -0.877 1.041 0.718
C9 -0.219 1.819 -0.397
C10 -1.489 1.076 -0.665
H11 0.626 -1.751 -3.877
H12 1.677 -0.350 -3.680
H13 2.318 -1.976 -3.437
H14 0.775 -1.978 1.255
H15 -0.151 -1.316 3.115
H16 -1.629 -0.359 2.959
H17 0.898 0.786 3.342
H18 -1.376 1.652 1.456
H19 0.688 1.409 -0.810
H20 -0.259 2.895 -0.326
H21 -1.418 0.174 -1.252
H22 -2.402 1.639 -0.779

C=C/C=C(/OC)C(=O)F

atom x y z
C1 -0.557 1.333 2.470
C2 -0.370 0.210 1.761
C3 -0.081 0.260 0.341
C4 0.127 -0.784 -0.492
O5 0.395 -0.689 -1.815
C6 0.465 0.615 -2.360
C7 0.088 -2.199 -0.045
O8 -0.122 -2.616 1.045
F9 0.333 -3.043 -1.056
H10 -0.497 2.309 2.008
H11 -0.774 1.295 3.527
H12 -0.434 -0.754 2.241
H13 -0.031 1.253 -0.083
H14 0.687 0.480 -3.413
H15 -0.486 1.137 -2.247
H16 1.258 1.195 -1.886

COCC=C=CCc1ccc(C(F)(F)F)cc1

atom x y z
C1 0.950 -1.784 1.214
O2 0.184 -2.970 1.279
C3 -1.202 -2.711 1.233
C4 -1.647 -2.214 -0.118
C5 -2.318 -1.108 -0.300
C6 -2.999 -0.002 -0.469
C7 -2.390 1.360 -0.718
C8 -0.892 1.374 -0.616
C9 -0.263 1.780 0.559
C10 1.122 1.770 0.667
C11 1.891 1.348 -0.410
C12 3.381 1.277 -0.272
F13 3.860 2.264 0.494
F14 3.767 0.124 0.302
F15 4.003 1.348 -1.452
C16 1.280 0.937 -1.590
C17 -0.105 0.954 -1.688
H18 1.995 -2.075 1.271
H19 0.775 -1.241 0.283
H20 0.711 -1.122 2.053
H21 -1.488 -1.987 2.004
H22 -1.685 -3.663 1.453
H23 -1.380 -2.828 -0.972
H24 -4.082 -0.050 -0.444
H25 -2.813 2.067 -0.003
H26 -2.697 1.701 -1.710
H27 -0.862 2.111 1.398
H28 1.601 2.095 1.580
H29 1.883 0.612 -2.425
H30 -0.581 0.636 -2.606